Computed bonds broken and formed (gas phase, 298.15 K, bond dissociation enthalpies in kJ/mol, machine-learned potential, ±2 kJ/mol)

CC(=O)N1CCC(C(N)=O)CC1 + chloromethane, CCl -> CNC(=O)C1CCN(C(C)=O)CC1 + hydrogen chloride, Cl
Broken: N-H in CC(=O)N1CCC(C(N)=O)CC1 467.8, C-Cl in chloromethane, CCl 349.7
Formed: N-C in CNC(=O)C1CCN(C(C)=O)CC1 395.8, H-Cl in hydrogen chloride, Cl 431.1
ΔH = 817.5 - 826.9 = -9.4 kJ/mol